Acidities, calculated (isolated molecules, 298.15 K, ±2 kJ/mol)

COCC(=O)ON=Cc1ccc(OC)cc1:

ion formed: atom | deprotonation enthalpy (kJ/mol)
CO[CH-]C(=O)ON=Cc1ccc(OC)cc1: C | 1527.6

CC(=O)NC1CCC(NC(C)=O)CC1:

CC(=O)[N-]C1CCC(NC(C)=O)CC1: N | 1482.0
[CH2-]C(=O)NC1CCC(NC(C)=O)CC1: C | 1563.1

CS(=O)(=O)c1ccnc(C(F)(F)F)c1:

[CH2-]S(=O)(=O)c1ccnc(C(F)(F)F)c1: C | 1462.0

C=Cc1cc2ccc(C(N)=O)cc2o1:

C=Cc1cc2ccc(C([NH-])=O)cc2o1: N | 1474.1

CN(C)CC(=O)N(C)CC(=O)O:

CN(C)CC(=O)N(C)CC(=O)[O-]: O | 1403.0
CN(C)CC(=O)N(C)[CH-]C(=O)O: C | 1494.3

O=C(NCF)NCCc1ccccc1:

O=C([N-]CCc1ccccc1)NCF: N | 1469.7
O=C([N-]CF)NCCc1ccccc1: N | 1470.4